**Reaction energies (computed, gas phase, 298.15 K, ±3 kJ/mol)**

{"reaction": "CC1CCC(C=O)C1 + methylamine (CN) ⇌ CN=CC1CCC(C)C1 + water (O)", "type": "imine formation with methylamine", "delta_h_kj_per_mol": -19.0}
{"reaction": "CC1CCC(C=O)C1 + chlorine (ClCl) ⇌ CC1CCC(C=O)C1Cl + hydrogen chloride (Cl)", "type": "chlorination of a saturated carbon", "delta_h_kj_per_mol": -129.5}
{"reaction": "CC1CCC(C=O)C1 + hydroxylamine (NO) ⇌ CC1CCC(C=NO)C1 + water (O)", "type": "oxime formation", "delta_h_kj_per_mol": -53.0}
{"reaction": "CC1CCC(C=O)C1 + methanol (CO) ⇌ COC(O)C1CCC(C)C1", "type": "addition of methanol to the carbonyl group", "delta_h_kj_per_mol": -49.5}
{"reaction": "CC1CCC(N)C1 + chlorine (ClCl) ⇌ NC1CCC(CCl)C1 + hydrogen chloride (Cl)", "type": "chlorination of a saturated carbon", "delta_h_kj_per_mol": -121.9}
{"reaction": "CC1CCC(N)C1 + chlorine (ClCl) ⇌ CC1CCC(N)(Cl)C1 + hydrogen chloride (Cl)", "type": "chlorination of a saturated carbon", "delta_h_kj_per_mol": -158.5}
{"reaction": "CC1CCC(O)C1 ⇌ CC1CCC(=O)C1 + hydrogen ([H][H])", "type": "loss of hydrogen from the alcohol", "delta_h_kj_per_mol": 47.5}
{"reaction": "CC1CCC(O)C1 ⇌ CC1C=CCC1 + water (O)", "type": "loss of water", "delta_h_kj_per_mol": 37.1}
{"reaction": "CC1CCC(O)C1 ⇌ CC1CC=CC1 + water (O)", "type": "loss of water", "delta_h_kj_per_mol": 37.0}
{"reaction": "CC1CCC(O)C1 + chlorine (ClCl) ⇌ CC1CCC(O)C1Cl + hydrogen chloride (Cl)", "type": "chlorination of a saturated carbon", "delta_h_kj_per_mol": -137.5}
{"reaction": "CC1CCC([N+](=O)[O-])C1 + 3 hydrogen ([H][H]) ⇌ CC1CCC(N)C1 + 2 water (O)", "type": "reduction of the nitro group with hydrogen", "delta_h_kj_per_mol": -424.1}
{"reaction": "CC1CCC([N+](=O)[O-])C1 + chlorine (ClCl) ⇌ CC1CC(Cl)C([N+](=O)[O-])C1 + hydrogen chloride (Cl)", "type": "chlorination of a saturated carbon", "delta_h_kj_per_mol": -121.7}
{"reaction": "CC1CCC([N+](=O)[O-])C1 + chlorine (ClCl) ⇌ CC1CCC([N+](=O)[O-])C1Cl + hydrogen chloride (Cl)", "type": "chlorination of a saturated carbon", "delta_h_kj_per_mol": -122.6}
{"reaction": "CCC1CCC(C)C1 + chlorine (ClCl) ⇌ CCC1CCC(C)C1Cl + hydrogen chloride (Cl)", "type": "chlorination of a saturated carbon", "delta_h_kj_per_mol": -137.9}
{"reaction": "CCC1CCC(C)C1 + chlorine (ClCl) ⇌ CCC1CCC(CCl)C1 + hydrogen chloride (Cl)", "type": "chlorination of a saturated carbon", "delta_h_kj_per_mol": -122.6}
{"reaction": "CCC1CCC(C)C1 + methane (C) ⇌ ethane (CC) + CC1CCC(C)C1", "type": "exchange of groups with methane", "delta_h_kj_per_mol": 11.1}
{"reaction": "CCC1CCC(F)C1 + chlorine (ClCl) ⇌ CCC1(Cl)CCC(F)C1 + hydrogen chloride (Cl)", "type": "chlorination of a saturated carbon", "delta_h_kj_per_mol": -139.9}
{"reaction": "CCC1CCC(F)C1 + chlorine (ClCl) ⇌ CCC1CC(F)C(Cl)C1 + hydrogen chloride (Cl)", "type": "chlorination of a saturated carbon", "delta_h_kj_per_mol": -128.3}
{"reaction": "CCC1CCC(F)C1 + methane (C) ⇌ ethane (CC) + CC1CCC(F)C1", "type": "exchange of groups with methane", "delta_h_kj_per_mol": 10.6}
{"reaction": "CCC1CCC(S)C1 + chlorine (ClCl) ⇌ CCC1(Cl)CCC(S)C1 + hydrogen chloride (Cl)", "type": "chlorination of a saturated carbon", "delta_h_kj_per_mol": -141.7}
{"reaction": "CCC1CCC(S)C1 + chlorine (ClCl) ⇌ CCC1CCC(S)(Cl)C1 + hydrogen chloride (Cl)", "type": "chlorination of a saturated carbon", "delta_h_kj_per_mol": -130.1}
{"reaction": "CCC1CCC(S)C1 + methane (C) ⇌ ethane (CC) + CC1CCC(S)C1", "type": "exchange of groups with methane", "delta_h_kj_per_mol": 10.7}
{"reaction": "CN(C)C1CCC(F)C1 + chlorine (ClCl) ⇌ CN(C)C1CCC(F)C1Cl + hydrogen chloride (Cl)", "type": "chlorination of a saturated carbon", "delta_h_kj_per_mol": -122.4}
{"reaction": "CN(C)C1CCC(F)C1 + chlorine (ClCl) ⇌ CN(C)C1CC(F)CC1Cl + hydrogen chloride (Cl)", "type": "chlorination of a saturated carbon", "delta_h_kj_per_mol": -124.0}
{"reaction": "CN(C)C1CCC(N)C1 + chlorine (ClCl) ⇌ CN(C)C1CCC(N)C1Cl + hydrogen chloride (Cl)", "type": "chlorination of a saturated carbon", "delta_h_kj_per_mol": -131.6}
{"reaction": "CN(C)C1CCC(N)C1 + chlorine (ClCl) ⇌ CN(C)C1CC(N)C(Cl)C1 + hydrogen chloride (Cl)", "type": "chlorination of a saturated carbon", "delta_h_kj_per_mol": -136.2}
{"reaction": "CN(C)C1CCC(O)C1 + chlorine (ClCl) ⇌ CN(C)C1CCC(O)C1Cl + hydrogen chloride (Cl)", "type": "chlorination of a saturated carbon", "delta_h_kj_per_mol": -124.2}
{"reaction": "CN(C)C1CCC(O)C1 ⇌ CN(C)C1CC=CC1 + water (O)", "type": "loss of water", "delta_h_kj_per_mol": 41.0}
{"reaction": "CN(C)C1CCC(O)C1 ⇌ CN(C)C1CCC(=O)C1 + hydrogen ([H][H])", "type": "loss of hydrogen from the alcohol", "delta_h_kj_per_mol": 53.2}
{"reaction": "CN(C)C1CCC(O)C1 + chlorine (ClCl) ⇌ CN(C)C1(Cl)CCC(O)C1 + hydrogen chloride (Cl)", "type": "chlorination of a saturated carbon", "delta_h_kj_per_mol": -152.7}
{"reaction": "dimethylaminocyclopentane (CN(C)C1CCCC1) + chlorine (ClCl) ⇌ CN(C)C1CCC(Cl)C1 + hydrogen chloride (Cl)", "type": "chlorination of a saturated carbon", "delta_h_kj_per_mol": -134.8}
{"reaction": "dimethylaminocyclopentane (CN(C)C1CCCC1) + chlorine (ClCl) ⇌ CN(C)C1CCCC1Cl + hydrogen chloride (Cl)", "type": "chlorination of a saturated carbon", "delta_h_kj_per_mol": -132.6}
{"reaction": "methoxycarbonylcyclopentane (COC(=O)C1CCCC1) + methane (C) ⇌ methylcyclopentane (CC1CCCC1) + methyl formate (COC=O)", "type": "exchange of groups with methane", "delta_h_kj_per_mol": 39.7}
{"reaction": "methoxycarbonylcyclopentane (COC(=O)C1CCCC1) + chlorine (ClCl) ⇌ COC(=O)C1CCCC1Cl + hydrogen chloride (Cl)", "type": "chlorination of a saturated carbon", "delta_h_kj_per_mol": -130.2}
{"reaction": "methoxycarbonylcyclopentane (COC(=O)C1CCCC1) + chlorine (ClCl) ⇌ COC(=O)C1(Cl)CCCC1 + hydrogen chloride (Cl)", "type": "chlorination of a saturated carbon", "delta_h_kj_per_mol": -121.1}
{"reaction": "methoxycarbonylcyclopentane (COC(=O)C1CCCC1) + water (O) ⇌ methanol (CO) + carboxycyclopentane (O=C(O)C1CCCC1)", "type": "hydrolysis of the C(=O)-O bond", "delta_h_kj_per_mol": 20.4}